# Conformers, calculated (isolated molecules, atoms numbered as in the SMILES, hydrogens last, ±0.004 eV)

## CCOc1nc2nonc2cc1C[C@@H]1CCCS1

conformer: shape | ΔE (eV)
- 1: C1-C2-O3-C4 178°; C2-O3-C4-N5 0°; C11-C12-C13-C14 -102°; C12-C13-C14-C15 -179° | 0.000
- 2: C1-C2-O3-C4 -180°; C2-O3-C4-N5 0°; C11-C12-C13-C14 -101°; C12-C13-C14-C15 179° | 0.008
- 3: C1-C2-O3-C4 -179°; C2-O3-C4-N5 0°; C11-C12-C13-C14 105°; C12-C13-C14-C15 -63° | 0.018
- 4: C1-C2-O3-C4 -179°; C2-O3-C4-N5 0°; C11-C12-C13-C14 105°; C12-C13-C14-C15 -69° | 0.020
- 5: C1-C2-O3-C4 -179°; C2-O3-C4-N5 -1°; C11-C12-C13-C14 3°; C12-C13-C14-C15 -176° | 0.033

## CCOc1nc[nH]c1N

- 1: C1-C2-O3-C4 180°; C2-O3-C4-N5 -2°; N7-C8-N9-H17 120° | 0.000
- 2: C1-C2-O3-C4 77°; C2-O3-C4-N5 6°; N7-C8-N9-H17 120° | 0.009

## CCOc1nc[nH]c1N(C)[C@@H]1COCN[C@H]1OC

- 1: C1-C2-O3-C4 179°; C2-O3-C4-N5 5°; N7-C8-N9-C10 -53°; C8-N9-C11-C12 81°; N15-C16-O17-C18 -66°; N9 on C11 equatorial; O17 on C16 equatorial | 0.000
- 2: C1-C2-O3-C4 180°; C2-O3-C4-N5 -1°; N7-C8-N9-C10 133°; C8-N9-C11-C12 154°; N15-C16-O17-C18 -69°; N9 on C11 axial; O17 on C16 axial | 0.185
- 3: C1-C2-O3-C4 68°; C2-O3-C4-N5 36°; N7-C8-N9-C10 170°; C8-N9-C11-C12 82°; N15-C16-O17-C18 -73°; hydrogen bond N7-H···O13 1.97 Å | 0.245
- 4: C1-C2-O3-C4 -77°; C2-O3-C4-N5 -7°; N7-C8-N9-C10 -138°; C8-N9-C11-C12 -39°; N15-C16-O17-C18 -70° | 0.260
- 5: C1-C2-O3-C4 174°; C2-O3-C4-N5 18°; N7-C8-N9-C10 120°; C8-N9-C11-C12 147°; N15-C16-O17-C18 -78° | 0.290

## CCOc1nc[nH]n1

- 1: C1-C2-O3-C4 -180°; C2-O3-C4-N5 -180° | 0.000
- 2: C1-C2-O3-C4 80°; C2-O3-C4-N5 -178° | 0.027

## CCOc1ncc([C@@H](C)CN)cc1CN

- 1: C1-C2-O3-C4 179°; C2-O3-C4-N5 0°; C6-C7-C8-C9 121°; C7-C8-C10-N11 62°; C8-C10-N11-H28 -180° | 0.000
- 2: C1-C2-O3-C4 -179°; C2-O3-C4-N5 -2°; C6-C7-C8-C9 121°; C7-C8-C10-N11 172°; C8-C10-N11-H28 172° | 0.010
- 3: C1-C2-O3-C4 180°; C2-O3-C4-N5 3°; C6-C7-C8-C9 149°; C7-C8-C10-N11 -61°; C8-C10-N11-H28 -60° | 0.018
- 4: C1-C2-O3-C4 81°; C2-O3-C4-N5 0°; C6-C7-C8-C9 -70°; C7-C8-C10-N11 58°; C8-C10-N11-H28 60° | 0.025
- 5: C1-C2-O3-C4 180°; C2-O3-C4-N5 -1°; C6-C7-C8-C9 -65°; C7-C8-C10-N11 58°; C8-C10-N11-H28 -57° | 0.053

## CCOc1ncc(C(F)(F)F)s1

- 1: C1-C2-O3-C4 180°; C2-O3-C4-N5 0°; C6-C7-C8-F9 120° | 0.000
- 2: C1-C2-O3-C4 -82°; C2-O3-C4-N5 -1°; C6-C7-C8-F9 -120° | 0.015
- 3: C1-C2-O3-C4 180°; C2-O3-C4-N5 180°; C6-C7-C8-F9 121° | 0.124
- 4: C1-C2-O3-C4 82°; C2-O3-C4-N5 -173°; C6-C7-C8-F9 119° | 0.166